Conformers of O=C(Cc1csnn1)[C@H]1O[C@H]2SCCC[C@@]23CCC[C@H]13, calculated (gas phase, atoms numbered as in the SMILES, hydrogens last, ±0.1 kcal/mol)

conformer	shape	ΔE (kcal/mol)
1	O1-C2-C3-C4 21°; C2-C3-C4-C5 -52°; O1-C2-C9-O10 154°; O10 on C11 equatorial; C17 on C16 axial; C20 on C16 equatorial	0.00
2	O1-C2-C3-C4 -133°; C2-C3-C4-C5 -97°; O1-C2-C9-O10 -137°; O10 on C11 equatorial; C17 on C16 axial; C20 on C16 equatorial	0.24
3	O1-C2-C3-C4 -135°; C2-C3-C4-C5 -120°; O1-C2-C9-O10 -140°; O10 on C11 equatorial; C17 on C16 axial; C20 on C16 equatorial	0.37
4	O1-C2-C3-C4 -13°; C2-C3-C4-C5 49°; O1-C2-C9-O10 -152°; O10 on C11 equatorial; C17 on C16 axial; C20 on C16 equatorial	0.85